## Acidities (calculated, gas phase, 298.15 K, ±0.5 kcal/mol)

### CC(=O)SCC(=O)O

{"ion_formed": "CC(=O)SCC(=O)[O-]", "atom": "O", "deprotonation_enthalpy_kcal_per_mol": 335.4}
{"ion_formed": "[CH2-]C(=O)SCC(=O)O", "atom": "C", "deprotonation_enthalpy_kcal_per_mol": 339.1}
{"ion_formed": "CC(=O)S[CH-]C(=O)O", "atom": "C", "deprotonation_enthalpy_kcal_per_mol": 352.1}

### N#CC(O)(CC1CCC1)c1ccccc1

{"ion_formed": "N#CC([O-])(CC1CCC1)c1ccccc1", "atom": "O", "deprotonation_enthalpy_kcal_per_mol": 349.2}

### CC1CC(C(C)C)CCC1=O

{"ion_formed": "C[C-]1CC(C(C)C)CCC1=O", "atom": "C", "deprotonation_enthalpy_kcal_per_mol": 366.4}
{"ion_formed": "CC1CC(C(C)C)C[CH-]C1=O", "atom": "C", "deprotonation_enthalpy_kcal_per_mol": 367.9}